Geometry and vibrations, calculated (isolated molecules, Å, at the energy minimum):

CCO[C@]12CC[C@@]1(C(N)=O)C[C@H](O)N2, C9H16N2O3:

Vibrational wavenumbers, cm⁻¹: 45, 74, 75, 103, 115, 142, 195, 252, 262, 275, 304, 334, 349, 389, 424, 429, 470, 481, 510, 552, 612, 641, 662, 709, 735, 763, 771, 823, 829, 896, 902, 920, 940, 966, 988, 1012, 1050, 1062, 1092, 1117, 1129, 1155, 1172, 1186, 1192, 1202, 1224, 1234, 1243, 1263, 1275, 1290, 1305, 1332, 1372, 1396, 1402, 1416, 1431, 1442, 1472, 1487, 1492, 1500, 1510, 1538, 1649, 1756, 3009, 3048, 3053, 3053, 3065, 3070, 3080, 3128, 3129, 3130, 3134, 3156, 3540, 3557, 3692, 3820
Zero-point energy: 161.5 kcal/mol
Entropy at 298.15 K (vibrations below 60 cm^-1 counted as 60): 483.7 J/(mol K)
Rotational constants (GHz): 0.820, 0.668, 0.593

30
C9H16N2O3
H 0.17 -2.38 1.38
H -2.74 0.79 0.01
C -2.39 -0.25 0.04
O 1.05 -2.11 1.08
C -0.35 1.99 0.28
O -1.04 -0.31 -0.41
H -4.27 -1.08 -0.58
C -3.22 -1.11 -0.87
H -2.88 -2.15 -0.83
N 0.03 -0.09 1.69
H 1.35 -1.64 -2.75
C 1.28 -0.83 1.66
H 2.94 -0.75 0.25
H -3.14 -0.77 -1.90
H 2.77 0.68 1.28
N 1.49 -1.26 -1.83
C 2.22 -0.08 0.72
H 1.67 -0.94 2.67
H 1.26 -1.84 -1.03
C -0.17 0.47 0.35
H -2.45 -0.59 1.08
H 1.25 2.64 -1.12
C 1.12 2.13 -0.17
H -0.64 2.49 1.21
C 1.34 0.09 -1.71
O 1.30 0.84 -2.67
H 0.06 0.63 2.40
H 1.78 2.56 0.58
H -1.05 2.27 -0.50
C 1.26 0.60 -0.28

CCO[C@]12CC[C@@]1(C(N)=O)C[C@@H](O)N2, C9H16N2O3:

Vibrational wavenumbers, cm⁻¹: 47, 66, 77, 135, 144, 171, 182, 233, 252, 256, 300, 311, 328, 371, 408, 418, 451, 466, 510, 556, 592, 621, 650, 699, 742, 772, 781, 812, 819, 845, 892, 935, 942, 968, 993, 1003, 1045, 1087, 1104, 1110, 1124, 1142, 1168, 1186, 1199, 1215, 1223, 1233, 1249, 1263, 1276, 1291, 1305, 1319, 1376, 1397, 1403, 1426, 1430, 1463, 1471, 1482, 1492, 1495, 1506, 1534, 1634, 1750, 3014, 3038, 3046, 3072, 3076, 3091, 3094, 3124, 3126, 3132, 3137, 3162, 3542, 3562, 3686, 3829
Zero-point energy: 161.4 kcal/mol
Entropy at 298.15 K (vibrations below 60 cm^-1 counted as 60): 483.6 J/(mol K)
Rotational constants (GHz): 0.922, 0.655, 0.521

30
C9H16N2O3
O 0.97 1.24 -0.06
C -0.15 -1.09 -1.67
O -1.21 -1.38 2.76
H -0.00 3.76 -2.00
C -1.65 -1.12 0.35
C 0.45 0.13 0.62
O -1.03 -1.59 -2.35
H 1.73 -0.81 2.18
H -2.33 -0.57 -0.30
H 1.37 -2.61 -0.20
H 2.51 -0.59 0.59
H -0.56 2.61 0.13
C 1.57 -0.80 1.10
H 1.53 0.07 -1.69
H -1.97 -1.92 2.97
H -0.18 0.84 2.46
C 0.81 -2.00 0.51
H 1.21 2.53 -2.37
H 1.45 3.62 -1.00
H -2.02 -2.15 0.42
C -1.58 -0.46 1.73
N -0.56 0.53 1.58
C -0.23 -1.05 -0.17
H -0.73 1.49 -1.22
C -0.01 2.09 -0.65
H -2.53 0.01 2.01
C 0.71 3.06 -1.56
H 0.34 -2.64 1.25
N 1.02 -0.62 -2.21
H 1.05 -0.58 -3.22